# Deprotonation enthalpies (calculated, isolated molecules, 298.15 K, machine-learned potential, ±1.8 kJ/mol)

## C#CC=COS(=O)(=O)O

| ion formed | atom | deprotonation enthalpy (kJ/mol) |
| --- | --- | --- |
| C#CC=COS(=O)(=O)[O-] | O | 1261 |
| [C-]#CC=COS(=O)(=O)O | C | 1450 |

## C#CC=CS

| ion formed | atom | deprotonation enthalpy (kJ/mol) |
| --- | --- | --- |
| C#CC=C[S-] | S | 1411 |
| [C-]#CC=CS | C | 1535 |

## C#CCC=CBr

| ion formed | atom | deprotonation enthalpy (kJ/mol) |
| --- | --- | --- |
| [C-]#CCC=CBr | C | 1560 |